**Computed reaction energies (gas phase, 298.15 K, ±0.03 eV)**

reaction: type; reaction enthalpy (eV); ΔG (eV)
- O=CCC=CCC(=O)OO + hydroxylamine, NO -> O=C(CC=CCC=NO)OO + water, O: oxime formation; -0.563; -0.495
- O=CCC=CCC(F)(F)F + hydrogen bromide, Br -> O=CCC(Br)CCC(F)(F)F: addition of hydrogen bromide to the C=C bond; -0.766; -0.268